Calculated positions (Å) and forces (eV/Å, ±0.009), one bond to hydrogen stretched or pressed. Atoms in the order of the SMILES, hydrogens last

molecule             bond    relaxed length (Å)  length (Å)  force on H, away from its neighbour (eV/Å)  energy above the relaxed shape (eV)
CC(C)/C=C\C=N        C6–H17  1.090               0.959       6.389                                       0.368
NC(=O)CC(O)(O)C(F)F  C4–H13  1.088               1.196       -2.697                                      0.164

CC(C)/C=C\C=N

Positions:
C1 0.433 1.525 -1.324
C2 -0.188 0.755 -0.160
C3 -0.712 1.723 0.900
C4 0.830 -0.162 0.446
C5 0.789 -1.500 0.539
C6 -0.288 -2.351 0.048
N7 -0.221 -3.620 0.204
H8 0.800 0.848 -2.095
H9 1.273 2.128 -0.975
H10 -0.299 2.196 -1.774
H11 -1.029 0.175 -0.540
H12 -1.444 2.404 0.469
H13 0.106 2.321 1.305
H14 -1.180 1.189 1.726
H15 1.702 0.341 0.857
H16 1.604 -2.034 1.009
H17 -1.031 -1.928 -0.386
H18 -1.044 -4.067 -0.192

Forces:
C1 -0.018 0.008 -0.020
C2 0.011 -0.017 0.011
C3 0.012 -0.010 0.004
C4 0.005 -0.021 0.009
C5 0.078 -0.077 0.040
C6 4.779 -2.548 2.787
N7 0.134 -0.146 0.074
H8 -0.005 0.010 0.008
H9 0.000 -0.008 -0.003
H10 0.018 -0.006 0.007
H11 -0.015 -0.016 -0.011
H12 -0.014 0.015 -0.008
H13 -0.004 -0.008 0.001
H14 0.002 0.002 0.000
H15 -0.002 0.005 0.000
H16 0.028 0.020 0.017
H17 -4.966 2.787 -2.897
H18 -0.044 0.012 -0.021

NC(=O)CC(O)(O)C(F)F

Positions:
N1 2.050 -1.651 -0.739
C2 0.928 -0.956 -1.011
O3 0.673 -0.548 -2.138
C4 -0.027 -0.744 0.141
C5 -0.503 0.704 0.159
O6 -1.114 1.099 -1.019
O7 0.625 1.500 0.447
C8 -1.544 0.925 1.254
F9 -2.595 0.091 1.081
F10 -1.008 0.641 2.466
H11 2.307 -1.874 0.202
H12 2.721 -1.773 -1.476
H13 0.480 -1.000 1.194
H14 -0.887 -1.398 -0.004
H15 -0.625 0.661 -1.740
H16 0.468 2.350 0.026
H17 -1.903 1.953 1.255

Forces:
N1 0.006 0.002 0.008
C2 0.098 -0.036 0.044
O3 -0.031 0.001 0.036
C4 1.003 -0.524 2.125
C5 0.048 -0.025 0.121
O6 -0.004 -0.014 0.015
O7 0.000 0.043 -0.030
C8 0.029 -0.013 0.027
F9 -0.009 -0.004 -0.013
F10 -0.015 0.022 -0.011
H11 -0.013 0.008 -0.016
H12 0.003 -0.005 -0.013
H13 -1.160 0.585 -2.363
H14 0.037 -0.018 0.078
H15 0.011 -0.006 -0.026
H16 0.003 -0.019 0.016
H17 -0.008 0.003 0.001